Calculated enthalpies of homolysis (gas phase, 298.15 K, machine-learned potential, ±1.9 kJ/mol)

CSC(C)CC=O

bond: radicals formed | enthalpy of homolysis (kJ/mol)
C-H: [CH2]C(CC=O)SC + [H] (hydrogen atom) | 423
C-H: [CH2]SC(C)CC=O + [H] (hydrogen atom) | 390
C-H: CS[C](C)CC=O + [H] (hydrogen atom) | 383
C-H: CSC(C)C[C]=O + [H] (hydrogen atom) | 372
C-H: CSC(C)[CH]C=O + [H] (hydrogen atom) | 370
C-C: [CH2]C(C)SC + [CH]=O (formyl radical) | 344
C-C: CS[CH]CC=O + [CH3] (methyl radical) | 343
C-C: C[CH]SC + [CH2]C=O | 315
C-S: [CH3] (methyl radical) + CC([S])CC=O | 309
C-S: C[S] + C[CH]CC=O | 299

C1CN(C2CC2)CCN1

C-H: [CH]1CC1N1CCNCC1 + [H] (hydrogen atom) | 459
C-H: C1CN([C]2CC2)CCN1 + [H] (hydrogen atom) | 417
N-H: C1CN(C2CC2)CC[N]1 + [H] (hydrogen atom) | 399
C-H: [CH]1CNCCN1C1CC1 + [H] (hydrogen atom) | 390
C-H: [CH]1CN(C2CC2)CCN1 + [H] (hydrogen atom) | 389
C-N: C1CNCC[N]1 + [CH]1CC1 | 382

C=Cc1cscc1C

C-C: [CH]=C (vinyl radical) + Cc1[c]csc1 | 493
C-H: C=Cc1cs[c]c1C + [H] (hydrogen atom) | 492
C-H: C=Cc1[c]scc1C + [H] (hydrogen atom) | 490
C-H: [CH]=Cc1cscc1C + [H] (hydrogen atom) | 460
C-C: C=Cc1[c]csc1 + [CH3] (methyl radical) | 437
C-H: C=[C]c1cscc1C + [H] (hydrogen atom) | 428
C-H: [CH2]c1cscc1C=C + [H] (hydrogen atom) | 376

C#CCNC(N)=S

C-H: [C]#CCNC(N)=S + [H] (hydrogen atom) | 559
C-C: [C]#C + [CH2]NC(N)=S | 481
N-H: C#CC[N]C(N)=S + [H] (hydrogen atom) | 410
N-H: C#CCNC([NH])=S + [H] (hydrogen atom) | 405
C-N: C#CCN[C]=S + [NH2] (amino radical) | 386
C-N: C#CC[NH] + N[C]=S | 383
C-H: C#C[CH]NC(N)=S + [H] (hydrogen atom) | 345
C-N: C#C[CH2] + [NH]C(N)=S | 280

CCC(O)CN(C)C

O-H: CCC([O])CN(C)C + [H] (hydrogen atom) | 441
C-H: [CH2]CC(O)CN(C)C + [H] (hydrogen atom) | 425
C-H: C[CH]C(O)CN(C)C + [H] (hydrogen atom) | 419
C-O: CC[CH]CN(C)C + [OH] (hydroxyl radical) | 410
C-H: CCC(O)[CH]N(C)C + [H] (hydrogen atom) | 394
C-H: [CH2]N(C)CC(O)CC + [H] (hydrogen atom) | 388
C-H: CC[C](O)CN(C)C + [H] (hydrogen atom) | 388
C-C: [CH3] (methyl radical) + [CH2]C(O)CN(C)C | 380
C-C: [CH2]C (ethyl radical) + CN(C)C[CH]O | 356
C-N: [CH2]C(O)CC + C[N]C | 345
C-C: CC[CH]O + [CH2]N(C)C | 340
C-N: CCC(O)C[N]C + [CH3] (methyl radical) | 328

N=CC(=O)O

O-H: N=CC([O])=O + [H] (hydrogen atom) | 469
C-O: N=C[C]=O + [OH] (hydroxyl radical) | 464
C-H: N=[C]C(=O)O + [H] (hydrogen atom) | 414
N-H: [N]=CC(=O)O + [H] (hydrogen atom) | 391
C-C: [CH]=N + O=[C]O | 372